**Conformers of FC[C@H](Cl)CCc1ccccc1 (computed, gas phase, atoms numbered as in the SMILES, hydrogens last, machine-learned potential, ±0.4 kJ/mol)**

conformer	shape	energy above the lowest (kJ/mol)
1	F1-C2-C3-Cl4 -176°; C2-C3-C5-C6 -177°; C3-C5-C6-C7 58°; C5-C6-C7-C8 72°	0.00
2	F1-C2-C3-Cl4 -175°; C2-C3-C5-C6 -175°; C3-C5-C6-C7 177°; C5-C6-C7-C8 -89°	3.56